Computed enthalpies of isomers (gas phase, 298.15 K)

C10H13NS (±0.9 kJ/mol):

isomer	enthalpy above the lowest of these (kJ/mol)
CS/C(C)=C\c1ccc(N)cc1	0.0
CS/C(C)=C/c1ccc(N)cc1	1.1

C15H27F3N2O3S (±1.4 kJ/mol):

isomer	enthalpy above the lowest of these (kJ/mol)
CS(=O)(=O)[C@H]1C[C@H](CCC[C@@H]2CNC[C@H](C(F)(F)F)C2)[C@@H](CO)N1	0.0
CS(=O)(=O)[C@H]1C[C@H](CCC[C@@H]2CNC[C@@H](C(F)(F)F)C2)[C@H](CO)N1	19.1
CS(=O)(=O)[C@H]1C[C@H](CCC[C@H]2CNC[C@@H](C(F)(F)F)C2)[C@H](CO)N1	25.6

C9H9N (±0.8 kJ/mol):

isomer	enthalpy above the lowest of these (kJ/mol)
CC#C[C@H]1C[C@H]1/C=C\C#N	0.0
CC#C[C@H]1C[C@@H]1/C=C\C#N	1.5
CC#C[C@H]1C[C@@H]1/C=C/C#N	8.3
CC#C[C@H]1C[C@H]1/C=C/C#N	8.4

C4H6N2O4 (±1.9 kJ/mol):

isomer	enthalpy above the lowest of these (kJ/mol)
O=CCN(C=O)C[N+](=O)[O-]	0.0
N=C(C[N+](=O)[O-])OCC=O	48.0

C10H12N3O3PS2 (±1.2 kJ/mol):

isomer	enthalpy above the lowest of these (kJ/mol)
C#C[C@H]1[C@@H](P(C)C)[C@@H]1S(=O)(=O)NC(=O)c1nncs1	0.0
C#C[C@H]1[C@H](P(C)C)[C@H]1S(=O)(=O)NC(=O)c1nncs1	4.2
C#C[C@H]1[C@H](P(C)C)[C@@H]1S(=O)(=O)NC(=O)c1nncs1	9.9
C#C[C@H]1[C@@H](P(C)C)[C@H]1S(=O)(=O)NC(=O)c1nncs1	23.1

C8H10O3S (±2 kJ/mol):

isomer	enthalpy above the lowest of these (kJ/mol)
O=C(O)[C@H](CO)Cc1cccs1	0.0
O=C(O)C[C@H](CO)c1cccs1	2.3
Cc1ccc(CS(=O)(=O)O)cc1	7.5
O=C(O)[C@H](CCO)c1cccs1	11.4
O=S(=O)(O)CCc1ccccc1	11.7
CS(=O)(=O)OCc1ccccc1	52.8
CC(=O)OCOCc1cccs1	65.4
C[S@](=O)[C@H](C=O)Cc1ccco1	202.0

C13H16OS (±1 kJ/mol):

isomer	enthalpy above the lowest of these (kJ/mol)
CS[C@H]1CCC(=O)[C@H](c2ccccc2)C1	0.0
CS[C@H]1CCC(=O)[C@@H](c2ccccc2)C1	0.9

C7H16N2O (±0.8 kJ/mol):

isomer	enthalpy above the lowest of these (kJ/mol)
CN(C)[C@H]1COC[C@@H](N)C1	0.0
CN(C)[C@H]1COC[C@H](N)C1	2.1